Computed bond dissociation enthalpy by substituent (isolated molecules, 298.15 K, from a machine-learned potential, ±2 kJ/mol)

substituent	molecule	product	bond dissociation enthalpy (kJ/mol)
acetyl	CC(=O)c1ccc(Cl)o1	CC(=O)c1c[c]c(Cl)o1 + [H]	507.8
phosphono	O=P(O)(O)c1ccc(Cl)o1	O=P(O)(O)c1c[c]c(Cl)o1 + [H]	508.7
cyclopropyl	Clc1ccc(C2CC2)o1	Clc1[c]cc(C2CC2)o1 + [H]	506.2
aminomethyl	NCc1ccc(Cl)o1	NCc1c[c]c(Cl)o1 + [H]	506.3
propargyl	C#CCc1ccc(Cl)o1	C#CCc1c[c]c(Cl)o1 + [H]	506.7